# Reaction energies (calculated, gas phase, 298.15 K, ±0.8 kcal/mol)

reaction	type	reaction enthalpy (kcal/mol)	Gibbs energy of reaction (kcal/mol)
CC(=O)Oc1cc(Br)cc(C(C)=O)n1 + hydrogen, [H][H] → CC(=O)Oc1cc(Br)cc(C(C)O)n1	hydrogenation of the C=O bond	-14.6	-5.5
CC(=O)Oc1cc(Br)cc(C(C)=O)n1 + water, O → CC(=O)Oc1cc(Br)cc(C(C)(O)O)n1	hydration of the carbonyl group	-4.7	7.3
C#CCC(=O)c1cccc(C(=O)O)c1 + methanol, CO → C#CCC(=O)c1cccc(C(=O)OC)c1 + water, O	esterification with methanol	-5.1	-3.8
C#CCC(=O)c1cccc(C(=O)O)c1 + nitric acid, O[N+](=O)[O-] → C#CCC(=O)c1cc(C(=O)O)cc([N+](=O)[O-])c1 + water, O	nitration of the aromatic ring with nitric acid	-27.9	-26.4
NNC1CCC(S(=O)(=O)Nc2ccccc2)CC1 + chlorine, ClCl → NNC1(Cl)CCC(S(=O)(=O)Nc2ccccc2)CC1 + hydrogen chloride, Cl	chlorination of a saturated carbon	-38.6	-37.2
NNC1CCC(S(=O)(=O)Nc2ccccc2)CC1 + chlorine, ClCl → NNC1CCC(S(=O)(=O)Nc2ccccc2)CC1Cl + hydrogen chloride, Cl	chlorination of a saturated carbon	-31.0	-30.4
C=Cc1cc(C#N)cc(OC)n1 + chlorine, ClCl → C=Cc1nc(OC)cc(C#N)c1Cl + hydrogen chloride, Cl	chlorination of the aromatic ring	-25.4	-24.9
C=Cc1cc(C#N)cc(OC)n1 + hydrogen chloride, Cl → COc1cc(C#N)cc(C(C)Cl)n1	addition of hydrogen chloride to the C=C bond	-13.2	-2.5